## Conformers, calculated (isolated molecules, atoms numbered as in the SMILES, hydrogens last, from a machine-learned potential, ±0.004 eV)

### CS(=O)(=O)[C@@H]1[C@@H]2[C@H](NC[C@@H]2[N+](=O)[O-])N[C@@H]1F

conformer,shape,ΔE (eV)
1,C1-S2-C5-C6 163°; C9-C10-N11-O12 -89°,0.000
2,C1-S2-C5-C6 -83°; C9-C10-N11-O12 102°,0.011
3,C1-S2-C5-C6 162°; C9-C10-N11-O12 85°,0.087
4,C1-S2-C5-C6 -84°; C9-C10-N11-O12 98°,0.113

### CS(=O)(=O)[C@@H]1[C@H]2[C@@H](NC[C@H]2[N+](=O)[O-])N[C@@H]1F

conformer,shape,ΔE (eV)
1,C1-S2-C5-C6 75°; C9-C10-N11-O12 68°,0.000
2,C1-S2-C5-C6 171°; C9-C10-N11-O12 39°,0.088
3,C1-S2-C5-C6 -75°; C9-C10-N11-O12 37°,0.089
4,C1-S2-C5-C6 -175°; C9-C10-N11-O12 -120°,0.153

### CC#C/C=N\OC(=O)COC(C)=O

conformer,shape,ΔE (eV)
1,C4-N5-O6-C7 178°; N5-O6-C7-O8 177°; O6-C7-C9-O10 180°; C7-C9-O10-C11 76°; C9-O10-C11-C12 -174°,0.000
2,C4-N5-O6-C7 83°; N5-O6-C7-O8 -5°; O6-C7-C9-O10 175°; C7-C9-O10-C11 -73°; C9-O10-C11-C12 173°,0.003
3,C4-N5-O6-C7 -174°; N5-O6-C7-O8 4°; O6-C7-C9-O10 -175°; C7-C9-O10-C11 74°; C9-O10-C11-C12 -173°,0.029
4,C4-N5-O6-C7 -174°; N5-O6-C7-O8 4°; O6-C7-C9-O10 -176°; C7-C9-O10-C11 74°; C9-O10-C11-C12 -173°,0.029
5,C4-N5-O6-C7 -176°; N5-O6-C7-O8 3°; O6-C7-C9-O10 -175°; C7-C9-O10-C11 73°; C9-O10-C11-C12 -173°,0.029